**Computed geometry of OCc1cccc(B(O)O)c1, C7H9BO3 (gas phase, Å, at the energy minimum)**

20
OCc1cccc(B(O)O)c1 C7H9BO3
O 0.1492 -0.1537 -3.2463
C 0.7758 -1.0637 -2.3543
C 0.7346 -0.6024 -0.9213
C 1.8634 -0.6770 -0.1116
C 1.8072 -0.2654 1.2177
C 0.6220 0.2333 1.7391
C -0.5291 0.3304 0.9449
B -1.8493 0.9096 1.5539
O -2.9999 1.1026 0.8428
O -1.8561 1.2483 2.8723
C -0.4481 -0.0973 -0.3817
H 0.5833 0.6966 -3.1484
H 0.2248 -1.9966 -2.4678
H 1.8114 -1.2535 -2.6488
H 2.7903 -1.0574 -0.5222
H 2.6897 -0.3276 1.8388
H 0.5769 0.5588 2.7690
H -2.9292 0.8577 -0.0794
H -2.7069 1.6004 3.1417
H -1.3099 -0.0431 -1.0384

Rotational constants (GHz): 1.789, 0.711, 0.519